A distorted molecule, calculated positions (Å) and forces (kcal/mol/Å, ±0.2). Atoms in the order of the SMILES, hydrogens last

# CS(=O)(=O)OCC[N+](=O)[O-]

Energy above the relaxed shape: 5.6 kcal/mol

atom  x (Å)   y (Å)   z (Å)   Fx (kcal/mol/Å)  Fy (kcal/mol/Å)  Fz (kcal/mol/Å)
C1    2.330   -0.669  -0.900  -20.8            -42.6            1.8
S2    1.208   -1.099  0.396   8.1              67.3             11.1
O3    1.353   -0.150  1.474   -1.0             -14.9            -12.5
O4    1.221   -2.464  0.690   4.5              -43.0            5.7
O5    -0.103  -0.741  -0.390  -35.4            7.8              2.8
C6    -1.314  -0.482  0.421   31.4             -20.8            31.3
C7    -1.446  0.971   0.722   45.1             16.4             -11.9
N8    -1.506  1.703   -0.619  3.1              10.7             51.2
O9    -0.655  2.546   -0.834  2.0              -3.8             -9.0
O10   -2.481  1.455   -1.276  -16.7            -5.3             -28.8
H11   2.087   -1.341  -1.735  5.1              8.0              4.5
H12   3.287   -0.907  -0.494  18.1             1.0              1.7
H13   2.193   0.348   -1.146  -0.6             23.3             -4.2
H14   -1.255  -1.056  1.386   -0.4             10.6             -22.3
H15   -2.131  -0.835  -0.154  -13.5            -8.3             -14.0
H16   -0.558  1.378   1.248   -14.1            -9.1             -8.9
H17   -2.337  1.191   1.269   -14.8            2.7              1.5